# Vibrations of O=C[C@H]1C[C@@H](Br)O[C@@H]1C(=O)c1nc[nH]n1, C8H8BrN3O3, calculated (gas phase, harmonic)

Harmonic vibrations (cm^-1): 24, 30, 41, 81, 109, 133, 150, 168, 204, 219, 291, 328, 372, 396, 500, 566, 586, 604, 662, 689, 717, 767, 782, 846, 870, 882, 926, 963, 979, 985, 998, 1011, 1057, 1070, 1085, 1118, 1155, 1172, 1198, 1223, 1249, 1270, 1303, 1328, 1338, 1369, 1376, 1395, 1411, 1468, 1481, 1483, 1536, 1779, 1785, 2938, 3055, 3070, 3114, 3141, 3168, 3272, 3664
Zero-point energy: 104.3 kcal/mol
Entropy at 298.15 K (vibrations below 60 cm^-1 counted as 60): 495.4 J/(mol K)
Rotational constants (GHz): 1.200, 0.239, 0.213